Conformers, computed (gas phase, atoms numbered as in the SMILES, hydrogens last, ±0.1 kcal/mol):

CSc1cc2ccc(C)cc2o1

conformer,shape,energy above the lowest (kcal/mol)
1,C1-S2-C3-C4 -124°,0.00
2,C1-S2-C3-C4 -122°,0.01
3,C1-S2-C3-C4 125°,0.04
4,C1-S2-C3-C4 0°,0.44
5,C1-S2-C3-C4 180°,1.47

C#Cc1c(C(F)F)cc(O)c(S(N)(=O)=O)c1Cl

conformer,shape,energy above the lowest (kcal/mol)
1,C3-C4-C5-F6 76°; C8-C9-O10-H21 179°; C9-C11-S12-N13 120°; C11-S12-N13-H22 67°; hydrogen bond O10-H···O15 1.69 Å,0.00
2,C3-C4-C5-F6 165°; C8-C9-O10-H21 179°; C9-C11-S12-N13 120°; C11-S12-N13-H22 68°; hydrogen bond O10-H···O15 1.69 Å,0.16
3,C3-C4-C5-F6 77°; C8-C9-O10-H21 178°; C9-C11-S12-N13 120°; C11-S12-N13-H22 -120°; hydrogen bond O10-H···O14 1.70 Å,0.94
4,C3-C4-C5-F6 -61°; C8-C9-O10-H21 -179°; C9-C11-S12-N13 -120°; C11-S12-N13-H22 -67°; hydrogen bond O10-H···O15 1.69 Å,1.85
5,C3-C4-C5-F6 60°; C8-C9-O10-H21 178°; C9-C11-S12-N13 120°; C11-S12-N13-H22 106°; hydrogen bond O10-H···O14 1.70 Å,2.81

O=CC(C=O)/C=C/Oc1ccccc1

conformer,shape,energy above the lowest (kcal/mol)
1,O1-C2-C3-C4 119°; C2-C3-C4-O5 4°; C2-C3-C6-C7 121°; C6-C7-O8-C9 153°; C7-O8-C9-C10 -31°,0.00
2,O1-C2-C3-C4 -65°; C2-C3-C4-O5 -129°; C2-C3-C6-C7 -108°; C6-C7-O8-C9 150°; C7-O8-C9-C10 152°,0.12
3,O1-C2-C3-C4 -7°; C2-C3-C4-O5 -124°; C2-C3-C6-C7 -32°; C6-C7-O8-C9 156°; C7-O8-C9-C10 -31°,0.16
4,O1-C2-C3-C4 -3°; C2-C3-C4-O5 -119°; C2-C3-C6-C7 119°; C6-C7-O8-C9 -3°; C7-O8-C9-C10 -84°,0.17
5,O1-C2-C3-C4 118°; C2-C3-C4-O5 -9°; C2-C3-C6-C7 54°; C6-C7-O8-C9 147°; C7-O8-C9-C10 -27°,0.44

C=CO[C@@H](C=C)[N+](=O)[O-]

conformer,shape,energy above the lowest (kcal/mol)
1,C1-C2-O3-C4 3°; C2-O3-C4-C5 172°; O3-C4-C5-C6 -135°; O3-C4-N7-O8 146°,0.00
2,C1-C2-O3-C4 4°; C2-O3-C4-C5 168°; O3-C4-C5-C6 126°; O3-C4-N7-O8 150°,1.12
3,C1-C2-O3-C4 177°; C2-O3-C4-C5 167°; O3-C4-C5-C6 -5°; O3-C4-N7-O8 -10°,1.42
4,C1-C2-O3-C4 177°; C2-O3-C4-C5 172°; O3-C4-C5-C6 -138°; O3-C4-N7-O8 -26°,1.92
5,C1-C2-O3-C4 165°; C2-O3-C4-C5 171°; O3-C4-C5-C6 -139°; O3-C4-N7-O8 152°,1.93